A relaxed molecule, calculated positions (Å). Atoms in no particular order

H1: at (0.125, 0.213, 2.937)
H2: at (-1.891, 0.097, 1.775)
H3: at (1.696, 0.729, 2.317)
C4: at (-0.168, -0.750, -2.389)
O5: at (-0.846, 0.106, -1.485)
O6: at (1.089, 1.229, -0.806)
H7: at (0.587, 3.250, -0.935)
H8: at (2.730, -2.172, 0.707)
H9: at (1.514, -0.862, 3.052)
C10: at (-2.223, 0.834, 1.035)
H11: at (2.112, -2.001, -0.934)
H12: at (-0.791, -2.716, -0.081)
H13: at (-2.572, -0.060, -0.636)
C14: at (1.022, -0.123, 2.418)
H15: at (-2.791, 1.591, 1.576)
H16: at (-0.441, 2.013, 1.153)
H17: at (2.936, -0.647, -0.163)
C18: at (-0.075, 0.554, -0.361)
Si19: at (0.651, -0.863, 0.743)
H20: at (-0.013, -1.742, -1.962)
H21: at (-1.505, -1.979, 1.344)
C22: at (2.254, -1.478, 0.011)
C23: at (-1.019, 1.499, 0.382)
H24: at (-0.804, -0.838, -3.265)
C25: at (0.875, 2.411, -1.568)
H26: at (-0.125, -3.065, 1.509)
O27: at (-3.107, 0.236, 0.110)
H28: at (0.111, 2.255, -2.330)
H29: at (1.824, 2.638, -2.047)
H30: at (-1.385, 2.248, -0.322)
C31: at (-0.561, -2.278, 0.890)
H32: at (0.795, -0.330, -2.676)

Bonds of each atom but hydrogen, with their lengths:
C4: O5 1.418, H20 1.091, H24 1.086, H32 1.089
O5: C4 1.418, C18 1.435
O6: C18 1.417, C25 1.423
C10: H2 1.096, H15 1.090, C23 1.523, O27 1.412
C14: H1 1.089, H3 1.091, H9 1.091, Si19 1.868
C18: O5 1.435, O6 1.417, Si19 1.937, C23 1.528
Si19: C14 1.868, C18 1.937, C22 1.866, C31 1.869
C22: H8 1.092, H11 1.089, H17 1.089, Si19 1.866
C23: C10 1.523, H16 1.092, C18 1.528, H30 1.091
C25: O6 1.423, H7 1.090, H28 1.090, H29 1.087
O27: C10 1.412, H13 0.965
C31: H12 1.090, Si19 1.869, H21 1.089, H26 1.092

SMILES: COC(CCO)(OC)[Si](C)(C)C

Atoms in the order of the SMILES: C25, O6, C18, C23, C10, O27, O5, C4, Si19, C22, C14, C31